A relaxed molecule, calculated positions (Å). Atoms in the order of the SMILES, hydrogens last

# CS(=O)(=O)c1cc(C(=O)O)n[nH]1

18
CS(=O)(=O)c1cc(C(=O)O)n[nH]1
C 2.241 -1.870 -0.075
S 1.090 -1.498 1.206
O 1.799 -0.881 2.278
O 0.259 -2.648 1.416
C 0.031 -0.307 0.478
C 0.170 1.030 0.184
C -1.068 1.372 -0.384
C -1.503 2.693 -0.899
O -0.788 3.655 -0.903
O -2.760 2.728 -1.364
N -1.903 0.330 -0.429
N -1.214 -0.678 0.090
H 2.794 -0.969 -0.324
H 1.704 -2.261 -0.935
H 2.907 -2.624 0.339
H 1.014 1.670 0.362
H -3.149 1.848 -1.263
H -1.625 -1.589 0.218

Bonds of each atom but hydrogen, with their lengths:
C1: S2 1.762, H13 1.086, H14 1.087, H15 1.088
S2: C1 1.762, O3 1.426, O4 1.434, C5 1.752
O3: S2 1.426
O4: S2 1.434
C5: S2 1.752, C6 1.376, N12 1.356
C6: C5 1.376, C7 1.404, H16 1.074
C7: C6 1.404, C8 1.483, N11 1.336
C8: C7 1.483, O9 1.199, O10 1.341
O9: C8 1.199
O10: C8 1.341, H17 0.967
N11: C7 1.336, N12 1.327
N12: C5 1.356, N11 1.327, H18 1.008

Angles: C1–S2–O3 108°, C1–S2–O4 108°, C1–S2–C5 104°, O3–S2–O4 122°, O3–S2–C5 109°, O4–S2–C5 105°, S2–C5–C6 133°, S2–C5–N12 119°, C6–C5–N12 107°, C5–C6–C7 104°, C6–C7–C8 128°, C6–C7–N11 112°, C8–C7–N11 120°, C7–C8–O9 123°, C7–C8–O10 115°, O9–C8–O10 122°, C7–N11–N12 105°, C5–N12–N11 112°